Electron affinities of radicals (calculated, gas phase, 298.15 K, ±0.6 kcal/mol):

radical: anion; electron affinity (kcal/mol)
BrC1=C[N]c2cc(-c3ccccc3)ccc21: Brc1c[n-]c2cc(-c3ccccc3)ccc12; 64.4
C1=C(C2CC2)[N]N=C1c1ccccc1: c1ccc(-c2cc(C3CC3)[n-]n2)cc1; 64.9
C1=CC(c2cccs2)=N[N]1: c1csc(-c2cc[n-]n2)c1; 66.6
C1=N[N]C(c2cccs2)=C1: c1csc(-c2ccn[n-]2)c1; 66.6
C1=CC(Oc2ccccc2)=N[N]1: c1ccc(Oc2cc[n-]n2)cc1; 67.6
C1=CC(Cc2ccccc2)=N[N]1: c1ccc(Cc2cc[n-]n2)cc1; 69.2
C1=C(c2ccccc2)[N]N=C1c1ccccc1: c1ccc(-c2cc(-c3ccccc3)[n-]n2)cc1; 69.4
C1=C(Oc2ccccc2)[N]N=C1C1CO1: c1ccc(Oc2cc(C3CO3)n[n-]2)cc1; 71.4